**Conformers (computed, isolated molecules, atoms numbered as in the SMILES, hydrogens last, ±0.4 kJ/mol)**

**C=CNC[C@](F)(CC(=O)OC)O[C@@H](Nc1nn[nH]n1)c1nnon1**

conformer: shape | ΔE (kJ/mol)
- 1: C1-C2-N3-C4 -12°; C2-N3-C4-C5 157°; N3-C4-C5-F6 172°; C4-C5-C7-C8 49°; C5-C7-C8-O9 -75°; hydrogen bond N3-H···O9 2.28 Å | 0.0
- 2: C1-C2-N3-C4 -145°; C2-N3-C4-C5 -162°; N3-C4-C5-F6 -44°; C4-C5-C7-C8 72°; C5-C7-C8-O9 -42° | 5.6
- 3: C1-C2-N3-C4 -18°; C2-N3-C4-C5 136°; N3-C4-C5-F6 163°; C4-C5-C7-C8 53°; C5-C7-C8-O9 -63°; hydrogen bond N3-H···O9 2.24 Å | 12.8
- 4: C1-C2-N3-C4 -152°; C2-N3-C4-C5 75°; N3-C4-C5-F6 -68°; C4-C5-C7-C8 172°; C5-C7-C8-O9 20° | 14.3

**C=CCOC/C=C/C#N**

- 1: C1-C2-C3-O4 125°; C2-C3-O4-C5 -70°; C3-O4-C5-C6 -180°; O4-C5-C6-C7 0° | 0.0
- 2: C1-C2-C3-O4 -8°; C2-C3-O4-C5 -81°; C3-O4-C5-C6 172°; O4-C5-C6-C7 -2° | 1.8
- 3: C1-C2-C3-O4 125°; C2-C3-O4-C5 178°; C3-O4-C5-C6 -180°; O4-C5-C6-C7 0° | 1.8
- 4: C1-C2-C3-O4 -123°; C2-C3-O4-C5 73°; C3-O4-C5-C6 85°; O4-C5-C6-C7 6° | 2.7
- 5: C1-C2-C3-O4 -2°; C2-C3-O4-C5 168°; C3-O4-C5-C6 -84°; O4-C5-C6-C7 -6° | 3.5

**C=C(C)CCCCC#N**

- 1: C1-C2-C4-C5 -120°; C2-C4-C5-C6 55°; C4-C5-C6-C7 59°; C5-C6-C7-C8 57° | 0.0
- 2: C1-C2-C4-C5 -121°; C2-C4-C5-C6 60°; C4-C5-C6-C7 -178°; C5-C6-C7-C8 63° | 0.2
- 3: C1-C2-C4-C5 -116°; C2-C4-C5-C6 60°; C4-C5-C6-C7 177°; C5-C6-C7-C8 -62° | 1.4
- 4: C1-C2-C4-C5 -113°; C2-C4-C5-C6 178°; C4-C5-C6-C7 -180°; C5-C6-C7-C8 -62° | 2.6
- 5: C1-C2-C4-C5 2°; C2-C4-C5-C6 178°; C4-C5-C6-C7 -180°; C5-C6-C7-C8 -63° | 2.7

**C=C[C@H](CCl)OC/C=C/SC**

- 1: C1-C2-C3-C4 -118°; C2-C3-C4-Cl5 172°; C2-C3-O6-C7 -72°; C3-O6-C7-C8 -79°; O6-C7-C8-C9 -16° | 0.0
- 2: C1-C2-C3-C4 -113°; C2-C3-C4-Cl5 -58°; C2-C3-O6-C7 -64°; C3-O6-C7-C8 -65°; O6-C7-C8-C9 116° | 2.2
- 3: C1-C2-C3-C4 -115°; C2-C3-C4-Cl5 175°; C2-C3-O6-C7 -71°; C3-O6-C7-C8 -173°; O6-C7-C8-C9 2° | 2.9
- 4: C1-C2-C3-C4 -123°; C2-C3-C4-Cl5 66°; C2-C3-O6-C7 -74°; C3-O6-C7-C8 -78°; O6-C7-C8-C9 -13° | 3.3
- 5: C1-C2-C3-C4 120°; C2-C3-C4-Cl5 68°; C2-C3-O6-C7 -148°; C3-O6-C7-C8 80°; O6-C7-C8-C9 5° | 4.8

**C=C[C@H](CCl)OC/C=C\SC**

- 1: C1-C2-C3-C4 -125°; C2-C3-C4-Cl5 172°; C2-C3-O6-C7 -83°; C3-O6-C7-C8 -74°; O6-C7-C8-C9 123° | 0.0
- 2: C1-C2-C3-C4 -121°; C2-C3-C4-Cl5 67°; C2-C3-O6-C7 -69°; C3-O6-C7-C8 -176°; O6-C7-C8-C9 -144° | 4.4
- 3: C1-C2-C3-C4 -118°; C2-C3-C4-Cl5 173°; C2-C3-O6-C7 -75°; C3-O6-C7-C8 -175°; O6-C7-C8-C9 -146° | 4.8
- 4: C1-C2-C3-C4 -121°; C2-C3-C4-Cl5 67°; C2-C3-O6-C7 -63°; C3-O6-C7-C8 94°; O6-C7-C8-C9 -134° | 6.7
- 5: C1-C2-C3-C4 -116°; C2-C3-C4-Cl5 64°; C2-C3-O6-C7 -108°; C3-O6-C7-C8 67°; O6-C7-C8-C9 -122° | 9.0

**CN(C)[C@]1(NC(=O)c2ccncn2)CCCN1**

- 1: C1-N2-C4-N5 74°; N2-C4-N5-C6 -86°; C4-N5-C6-O7 0°; N5-C6-C8-C9 180° | 0.0
- 2: C1-N2-C4-N5 -68°; N2-C4-N5-C6 92°; C4-N5-C6-O7 -2°; N5-C6-C8-C9 -180°; hydrogen bond N5-H···N13 2.15 Å; hydrogen bond N17-H···O7 2.11 Å | 4.4
- 3: C1-N2-C4-N5 -66°; N2-C4-N5-C6 -178°; C4-N5-C6-O7 1°; N5-C6-C8-C9 -178° | 5.1
- 4: C1-N2-C4-N5 65°; N2-C4-N5-C6 171°; C4-N5-C6-O7 0°; N5-C6-C8-C9 180°; hydrogen bond N17-H···O7 2.16 Å | 5.1
- 5: C1-N2-C4-N5 62°; N2-C4-N5-C6 -89°; C4-N5-C6-O7 -7°; N5-C6-C8-C9 177° | 6.5